## Electron affinities of radicals (calculated, isolated molecules, 298.15 K, from a machine-learned potential, ±0.5 kcal/mol)

{"radical": "N#C[C]1CC1NC(=O)O", "anion": "N#C[C-]1CC1NC(=O)O", "electron_affinity_kcal_per_mol": 54.7}
{"radical": "N#CC1CC1[N]C(=O)O", "anion": "N#CC1CC1[N-]C(=O)O", "electron_affinity_kcal_per_mol": 75.9}
{"radical": "N#CC1CC1NC([O])=O", "anion": "N#CC1CC1NC(=O)[O-]", "electron_affinity_kcal_per_mol": 90.1}
{"radical": "Cc1nc(C[NH])co1", "anion": "Cc1nc(C[NH-])co1", "electron_affinity_kcal_per_mol": 19.1}